## Bonds broken and formed (calculated, isolated molecules, 298.15 K, bond dissociation enthalpies in kcal/mol, ±0.5 kcal/mol)

O=C(O)C=CC1CO1 + hydrogen bromide (Br) -> bromooxirane (BrC1CO1) + acrylic acid (C=CC(=O)O)
Broken: C-C in O=C(O)C=CC1CO1 109.1, Br-H in hydrogen bromide (Br) 87.2
Formed: C-Br in bromooxirane (BrC1CO1) 74.2, C-H in acrylic acid (C=CC(=O)O) 112.2
ΔH = 196.3 - 186.4 = 9.9 kcal/mol